Effects of one substituent (calculated, gas phase, 298.15 K, ±3 kJ/mol):

**Bond dissociation enthalpy**

substituent	molecule	product	bond dissociation enthalpy (kJ/mol)
amino	CS(=O)(=O)Oc1ncccc1N	CS(=O)(=O)Oc1nc[c]cc1N + [H]	477.1
hydroxy	CS(=O)(=O)Oc1ncccc1O	CS(=O)(=O)Oc1nc[c]cc1O + [H]	477.6
isopropyl	CC(C)c1cccnc1OS(C)(=O)=O	CC(C)c1c[c]cnc1OS(C)(=O)=O + [H]	477.6
methylthio	CSc1cccnc1OS(C)(=O)=O	CSc1c[c]cnc1OS(C)(=O)=O + [H]	477.9
vinyl	C=Cc1cccnc1OS(C)(=O)=O	C=Cc1c[c]cnc1OS(C)(=O)=O + [H]	478.6
ethynyl	C#Cc1cccnc1OS(C)(=O)=O	C#Cc1c[c]cnc1OS(C)(=O)=O + [H]	479.6
H	CS(=O)(=O)Oc1ccccn1	CS(=O)(=O)Oc1cc[c]cn1 + [H]	480.0
carbamoyl	CS(=O)(=O)Oc1ncccc1C(N)=O	CS(=O)(=O)Oc1nc[c]cc1C(N)=O + [H]	480.5

**Deprotonation enthalpy**

substituent	molecule	product	deprotonation enthalpy (kJ/mol)
carboxy	O=C(O)CNC(=O)OCC1CC1	O=C(O)C[N-]C(=O)OCC1CC1	1431.2
methylsulfonyl	CS(=O)(=O)CNC(=O)OCC1CC1	CS(=O)(=O)C[N-]C(=O)OCC1CC1	1434.8
nitro	O=C(NC[N+](=O)[O-])OCC1CC1	O=C([N-]C[N+](=O)[O-])OCC1CC1	1441.0
cyano	N#CCNC(=O)OCC1CC1	N#CC[N-]C(=O)OCC1CC1	1445.2
carbamoyl	NC(=O)CNC(=O)OCC1CC1	NC(=O)C[N-]C(=O)OCC1CC1	1459.6
trifluoromethyl	O=C(NCC(F)(F)F)OCC1CC1	O=C([N-]CC(F)(F)F)OCC1CC1	1460.5
acetamido	CC(=O)NCNC(=O)OCC1CC1	CC(=O)NC[N-]C(=O)OCC1CC1	1471.3
formyl	O=CCNC(=O)OCC1CC1	O=CC[N-]C(=O)OCC1CC1	1471.4
mercapto	O=C(NCS)OCC1CC1	O=C([N-]CS)OCC1CC1	1472.4
hydroxymethyl	O=C(NCCO)OCC1CC1	O=C([N-]CCO)OCC1CC1	1472.6
acetyl	CC(=O)CNC(=O)OCC1CC1	CC(=O)C[N-]C(=O)OCC1CC1	1473.8
fluoro	O=C(NCF)OCC1CC1	O=C([N-]CF)OCC1CC1	1477.8
acetoxy	CC(=O)OCNC(=O)OCC1CC1	CC(=O)OC[N-]C(=O)OCC1CC1	1480.0
methylthio	CSCNC(=O)OCC1CC1	CSC[N-]C(=O)OCC1CC1	1480.2
hydroxy	O=C(NCO)OCC1CC1	O=C([N-]CO)OCC1CC1	1481.5
ethynyl	C#CCNC(=O)OCC1CC1	C#CC[N-]C(=O)OCC1CC1	1484.5
methoxycarbonyl	COC(=O)CNC(=O)OCC1CC1	COC(=O)C[N-]C(=O)OCC1CC1	1487.4
phenyl	O=C(NCc1ccccc1)OCC1CC1	O=C([N-]Cc1ccccc1)OCC1CC1	1489.4
aminomethyl	NCCNC(=O)OCC1CC1	NCC[N-]C(=O)OCC1CC1	1492.0
methoxy	COCNC(=O)OCC1CC1	COC[N-]C(=O)OCC1CC1	1494.8
amino	NCNC(=O)OCC1CC1	NC[N-]C(=O)OCC1CC1	1495.0
dimethylamino	CN(C)CNC(=O)OCC1CC1	CN(C)C[N-]C(=O)OCC1CC1	1495.5
vinyl	C=CCNC(=O)OCC1CC1	C=CC[N-]C(=O)OCC1CC1	1497.1
benzyl	O=C(NCCc1ccccc1)OCC1CC1	O=C([N-]CCc1ccccc1)OCC1CC1	1497.9
tert-butyl	CC(C)(C)CNC(=O)OCC1CC1	CC(C)(C)C[N-]C(=O)OCC1CC1	1501.0
isopropyl	CC(C)CNC(=O)OCC1CC1	CC(C)C[N-]C(=O)OCC1CC1	1504.3
cyclopropyl	O=C(NCC1CC1)OCC1CC1	O=C([N-]CC1CC1)OCC1CC1	1506.0
ethyl	CCCNC(=O)OCC1CC1	CCC[N-]C(=O)OCC1CC1	1507.2
methyl	CCNC(=O)OCC1CC1	CC[N-]C(=O)OCC1CC1	1509.8
H	CNC(=O)OCC1CC1	C[N-]C(=O)OCC1CC1	1512.4

**Proton affinity**

substituent	molecule	product	proton affinity (kJ/mol)
cyano	C=CC1CC(=O)N(C#N)C1	C=CC1CC(=[OH+])N(C#N)C1	817.3
trifluoromethyl	C=CC1CC(=O)N(C(F)(F)F)C1	C=CC1CC(=[OH+])N(C(F)(F)F)C1	845.0
nitro	C=CC1CC(=O)N([N+](=O)[O-])C1	C=CC1CC(=[OH+])N([N+](=O)[O-])C1	847.2
fluoro	C=CC1CC(=O)N(F)C1	C=CC1CC(=[OH+])N(F)C1	858.1
formyl	C=CC1CC(=O)N(C=O)C1	C=CC1CC(=[OH+])N(C=O)C1	861.1
carboxy	C=CC1CC(=O)N(C(=O)O)C1	C=CC1CC(=[OH+])N(C(=O)O)C1	865.9
chloro	C=CC1CC(=O)N(Cl)C1	C=CC1CC(=[OH+])N(Cl)C1	873.8
methylsulfonyl	C=CC1CC(=O)N(S(C)(=O)=O)C1	C=CC1CC(=[OH+])N(S(C)(=O)=O)C1	875.3
ethynyl	C#CN1CC(C=C)CC1=O	C#CN1CC(C=C)CC1=[OH+]	878.6
hydroxy	C=CC1CC(=O)N(O)C1	C=CC1CC(=[OH+])N(O)C1	880.6
bromo	C=CC1CC(=O)N(Br)C1	C=CC1CC(=[OH+])N(Br)C1	881.0
acetyl	C=CC1CC(=O)N(C(C)=O)C1	C=CC1CC(=[OH+])N(C(C)=O)C1	887.7
carbamoyl	C=CC1CC(=O)N(C(N)=O)C1	C=CC1CC(=[OH+])N(C(N)=O)C1	888.3
mercapto	C=CC1CC(=O)N(S)C1	C=CC1CC(=[OH+])N(S)C1	891.3
vinyl	C=CC1CC(=O)N(C=C)C1	C=CC1CC(=[OH+])N(C=C)C1	893.3
H	C=CC1CNC(=O)C1	C=CC1CNC(=[OH+])C1	893.4
acetoxy	C=CC1CC(=O)N(OC(C)=O)C1	C=CC1CC(=[OH+])N(OC(C)=O)C1	894.8
hydroxymethyl	C=CC1CC(=O)N(CO)C1	C=CC1CC(=[OH+])N(CO)C1	900.4
methoxy	C=CC1CC(=O)N(OC)C1	C=CC1CC(=[OH+])N(OC)C1	903.9
acetamido	C=CC1CC(=O)N(NC(C)=O)C1	C=CC1CC(=[OH+])N(NC(C)=O)C1	905.8
methylthio	C=CC1CC(=O)N(SC)C1	C=CC1CC(=[OH+])N(SC)C1	907.4
amino	C=CC1CC(=O)N(N)C1	C=CC1CC(=[OH+])N(N)C1	911.6
methyl	C=CC1CC(=O)N(C)C1	C=CC1CC(=[OH+])N(C)C1	912.2
methoxycarbonyl	C=CC1CC(=O)N(C(=O)OC)C1	C=CC1CC(=[OH+])N(C(=O)OC)C1	914.6
phenyl	C=CC1CC(=O)N(c2ccccc2)C1	C=CC1CC(=[OH+])N(c2ccccc2)C1	915.2
ethyl	C=CC1CC(=O)N(CC)C1	C=CC1CC(=[OH+])N(CC)C1	917.9
cyclopropyl	C=CC1CC(=O)N(C2CC2)C1	C=CC1CC(=[OH+])N(C2CC2)C1	920.2
isopropyl	C=CC1CC(=O)N(C(C)C)C1	C=CC1CC(=[OH+])N(C(C)C)C1	923.9
tert-butyl	C=CC1CC(=O)N(C(C)(C)C)C1	C=CC1CC(=[OH+])N(C(C)(C)C)C1	924.2
benzyl	C=CC1CC(=O)N(Cc2ccccc2)C1	C=CC1CC(=[OH+])N(Cc2ccccc2)C1	924.2
dimethylamino	C=CC1CC(=O)N(N(C)C)C1	C=CC1CC(=[OH+])N(N(C)C)C1	937.3
aminomethyl	C=CC1CC(=O)N(CN)C1	C=CC1CC(=[OH+])N(CN)C1	939.8